Bond lengths and angles (calculated, gas phase, atoms numbered as in the SMILES, hydrogens last):

**COc1ccc([C@@H]2CC[C@@H](C3CCC3)C2)cc1**

bond	length (Å)
C1-O2	1.413
O2-C3	1.361
C3:C4	1.389
C4:C5	1.397
C5:C6	1.388
C6-C7	1.503
C7-C8	1.531
C8-C9	1.531
C9-C10	1.552
C10-C11	1.513
C11-C12	1.547
C12-C13	1.544
C13-C14	1.544
C10-C15	1.541
C6:C16	1.401
C16:C17	1.382
C17:C3	1.397
C15-C7	1.534
C14-C11	1.547

angle	value (degrees)
C1-O2-C3	116.7
O2-C3-C4	124.6
O2-C3-C17	115.8
C4-C3-C17	119.6
C3-C4-C5	119.3
C4-C5-C6	122.0
C5-C6-C7	121.1
C5-C6-C16	117.5
C7-C6-C16	121.4
C6-C7-C8	115.7
C6-C7-C15	114.9
C8-C7-C15	101.7
C7-C8-C9	103.5
C8-C9-C10	105.9

**COc1ccc([C@@H]2CC[C@@H](CC#N)C2)cc1**

bond	length (Å)
C1-O2	1.413
O2-C3	1.361
C3:C4	1.397
C4:C5	1.382
C5:C6	1.401
C6-C7	1.503
C7-C8	1.532
C8-C9	1.526
C9-C10	1.543
C10-C11	1.532
C11-C12	1.464
C12#N13	1.156
C10-C14	1.547
C6:C15	1.388
C15:C16	1.397
C16:C3	1.389
C14-C7	1.538

angle	value (degrees)
C1-O2-C3	116.7
O2-C3-C4	115.8
O2-C3-C16	124.6
C4-C3-C16	119.6
C3-C4-C5	120.1
C4-C5-C6	121.4
C5-C6-C7	121.5
C5-C6-C15	117.6
C7-C6-C15	120.9
C6-C7-C8	115.8
C6-C7-C14	114.4
C8-C7-C14	102.2
C7-C8-C9	102.6
C8-C9-C10	104.7

**COc1ccc([C@@H]2CC[C@@H](CC(=O)O)C2)cc1**

bond	length (Å)
C1-O2	1.413
O2-C3	1.361
C3:C4	1.389
C4:C5	1.398
C5:C6	1.387
C6-C7	1.504
C7-C8	1.540
C8-C9	1.523
C9-C10	1.529
C10-C11	1.516
C11-C12	1.504
C12=O13	1.203
C12-O14	1.351
C10-C15	1.540
C6:C16	1.401
C16:C17	1.382
C17:C3	1.397
C15-C7	1.554

angle	value (degrees)
C1-O2-C3	116.7
O2-C3-C4	124.7
O2-C3-C17	115.7
C4-C3-C17	119.6
C3-C4-C5	119.4
C4-C5-C6	121.9
C5-C6-C7	121.5
C5-C6-C16	117.6
C7-C6-C16	120.9
C6-C7-C8	114.2
C6-C7-C15	114.6
C8-C7-C15	104.3
C7-C8-C9	103.7
C8-C9-C10	102.5

**COc1ccc([C@@H]2CC[C@H](CC(=O)O)C2)cc1**

bond	length (Å)
C1-O2	1.413
O2-C3	1.361
C3:C4	1.397
C4:C5	1.382
C5:C6	1.401
C6-C7	1.505
C7-C8	1.556
C8-C9	1.538
C9-C10	1.529
C10-C11	1.515
C11-C12	1.503
C12=O13	1.203
C12-O14	1.351
C10-C15	1.525
C6:C16	1.387
C16:C17	1.397
C17:C3	1.389
C15-C7	1.538

angle	value (degrees)
C1-O2-C3	116.8
O2-C3-C4	115.7
O2-C3-C17	124.7
C4-C3-C17	119.6
C3-C4-C5	120.1
C4-C5-C6	121.4
C5-C6-C7	121.1
C5-C6-C16	117.6
C7-C6-C16	121.4
C6-C7-C8	114.8
C6-C7-C15	113.8
C8-C7-C15	104.4
C7-C8-C9	106.1
C8-C9-C10	104.7

**COc1ccc([C@@H]2CC[C@H](CCO)C2)cc1**

bond	length (Å)
C1-O2	1.413
O2-C3	1.362
C3:C4	1.389
C4:C5	1.398
C5:C6	1.387
C6-C7	1.505
C7-C8	1.557
C8-C9	1.531
C9-C10	1.527
C10-C11	1.520
C11-C12	1.513
C12-O13	1.424
C10-C14	1.528
C6:C15	1.402
C15:C16	1.382
C16:C3	1.397
C14-C7	1.546

angle	value (degrees)
C1-O2-C3	116.7
O2-C3-C4	124.7
O2-C3-C16	115.7
C4-C3-C16	119.6
C3-C4-C5	119.4
C4-C5-C6	122.0
C5-C6-C7	121.6
C5-C6-C15	117.5
C7-C6-C15	120.9
C6-C7-C8	114.4
C6-C7-C14	112.9
C8-C7-C14	104.7
C7-C8-C9	105.8
C8-C9-C10	104.0